**Conformers (calculated, gas phase, atoms numbered as in the SMILES, hydrogens last, ±0.004 eV)**

CC(=O)NCO[SiH2][SiH3]

conformer: shape, energy above the lowest (eV)
- 1: C1-C2-N4-C5 178°; C2-N4-C5-O6 -77°; N4-C5-O6-Si7 89°; C5-O6-Si7-Si8 -88°, 0.000
- 2: C1-C2-N4-C5 6°; C2-N4-C5-O6 74°; N4-C5-O6-Si7 59°; C5-O6-Si7-Si8 -70°, 0.139
- 3: C1-C2-N4-C5 16°; C2-N4-C5-O6 75°; N4-C5-O6-Si7 -179°; C5-O6-Si7-Si8 -179°, 0.171

O=C(O)C[N@@]1C[C@H]1C1CCC1

- 1: O1-C2-O3-H12 -179°; O1-C2-C4-N5 163°; C2-C4-N5-C6 -167°; C6-C7-C8-C9 148°; hydrogen bond O3-H···N5 1.94 Å, 0.000
- 2: O1-C2-O3-H12 179°; O1-C2-C4-N5 -168°; C2-C4-N5-C6 111°; C6-C7-C8-C9 156°; hydrogen bond O3-H···N5 1.91 Å, 0.005
- 3: O1-C2-O3-H12 179°; O1-C2-C4-N5 -168°; C2-C4-N5-C6 111°; C6-C7-C8-C9 -105°; hydrogen bond O3-H···N5 1.90 Å, 0.040
- 4: O1-C2-O3-H12 -179°; O1-C2-C4-N5 164°; C2-C4-N5-C6 -171°; C6-C7-C8-C9 -110°; hydrogen bond O3-H···N5 1.93 Å, 0.041

Oc1ncc2cc(CN[C@@H]3CCS[C@@H]4CCCO[C@H]34)ccc2n1

- 1: H24-O1-C2-N3 -180°; C6-C7-C8-N9 -50°; C7-C8-N9-C10 -65°; C8-N9-C10-C11 -56°; N9 on C10 equatorial; C15 on C14 equatorial; O18 on C19 axial; S13 on C14 axial; C10 on C19 equatorial, 0.000
- 2: H24-O1-C2-N3 -180°; C6-C7-C8-N9 15°; C7-C8-N9-C10 -171°; C8-N9-C10-C11 -59°; N9 on C10 equatorial; C15 on C14 equatorial; O18 on C19 axial; S13 on C14 axial; C10 on C19 equatorial, 0.011
- 3: H24-O1-C2-N3 -180°; C6-C7-C8-N9 22°; C7-C8-N9-C10 -171°; C8-N9-C10-C11 59°; N9 on C10 equatorial; C15 on C14 equatorial; O18 on C19 axial; S13 on C14 axial; C10 on C19 equatorial, 0.132
- 4: H24-O1-C2-N3 -180°; C6-C7-C8-N9 -55°; C7-C8-N9-C10 -74°; C8-N9-C10-C11 74°; N9 on C10 equatorial; C15 on C14 equatorial; O18 on C19 axial; S13 on C14 axial; C10 on C19 equatorial, 0.166
- 5: H24-O1-C2-N3 0°; C6-C7-C8-N9 -130°; C7-C8-N9-C10 65°; C8-N9-C10-C11 -179°, 0.208